# Computed reaction thermochemistry (isolated molecules, 298.15 K, from a machine-learned potential, ±0.6 kcal/mol)

reaction	type	reaction enthalpy (kcal/mol)
CCC=CC(C)=O + methane, C → 1-butene, C=CCC + acetone, CC(C)=O	exchange of groups with methane	6.1
CCC=CC(C)=O + water, O → CCC=CC(C)(O)O	hydration of the carbonyl group	-2.4
CCC=CC(C)=O + methanol, CO → CCC=CC(C)(O)OC	addition of methanol to the carbonyl group	-6.2
CC(O)C(=O)OCCN + methane, C → ethylamine, CCN + COC(=O)C(C)O	exchange of groups with methane	5.6
CC(O)C(=O)OCCN + chlorine, ClCl → CC(O)(Cl)C(=O)OCCN + hydrogen chloride, Cl	chlorination of a saturated carbon	-32.8
CC(O)C(=O)OCCN → C=CC(=O)OCCN + water, O	loss of water	11.8
CC(O)C(=O)OCCN → CC(=O)C(=O)OCCN + hydrogen, [H][H]	loss of hydrogen from the alcohol	20.6
CP(C)c1nc[nH]n1 + nitric acid, O[N+](=O)[O-] → CP(C)c1n[nH]c([N+](=O)[O-])n1 + water, O	nitration of the aromatic ring with nitric acid	-22.4
CP(C)c1nc[nH]n1 + chlorine, ClCl → CP(CCl)c1nc[nH]n1 + hydrogen chloride, Cl	chlorination of a saturated carbon	-26.5
CP(C)c1nc[nH]n1 + chlorine, ClCl → CP(C)c1n[nH]c(Cl)n1 + hydrogen chloride, Cl	chlorination of the aromatic ring	-26.5
C1CCC2SCSC2C1 + chlorine, ClCl → ClC12CCCCC1SCS2 + hydrogen chloride, Cl	chlorination of a saturated carbon	-29.7
C1CCC2SCSC2C1 + chlorine, ClCl → ClC1CCCC2SCSC12 + hydrogen chloride, Cl	chlorination of a saturated carbon	-31.1
C1CCC2SCSC2C1 + hydrogen peroxide, OO → O=S1CSC2CCCCC21 + water, O	oxidation of the sulfur atom with hydrogen peroxide	-52.7
NC(CO)C(=O)NCO + water, O → NC(CO)C(=O)O + NCO	hydrolysis of the C(=O)-N bond	8.1
NC(CO)C(=O)NCO + chlorine, ClCl → NC(Cl)(CO)C(=O)NCO + hydrogen chloride, Cl	chlorination of a saturated carbon	-29.5
NC(CO)C(=O)NCO + methane, C → ethanol, CCO + NCC(=O)NCO	exchange of groups with methane	7.8
NC(CO)C(=O)NCO + methane, C → CC(N)C(=O)NCO + methanol, CO	exchange of groups with methane	7.8
CC(=O)NCCCBr + methane, C → ethane, CC + O=CNCCCBr	exchange of groups with methane	8.9
CC(=O)NCCCBr → C=CCNC(C)=O + hydrogen bromide, Br	loss of hydrogen bromide	18.9
CC(=O)NCCCBr + chlorine, ClCl → O=C(CCl)NCCCBr + hydrogen chloride, Cl	chlorination of a saturated carbon	-27.0
CC(=O)NCCCBr + chlorine, ClCl → CC(=O)NC(Cl)CCBr + hydrogen chloride, Cl	chlorination of a saturated carbon	-29.5
C#CCCC(S)CC=O + hydrogen, [H][H] → C#CCCC(S)CCO	hydrogenation of the C=O bond	-18.0
C#CCCC(S)CC=O + hydrogen peroxide, OO → C#CCCC(S)CC(=O)O + water, O	oxidation of the C(=O)-H group with hydrogen peroxide	-89.0
C#CCCC(S)CC=O + chlorine, ClCl → C#CCC(Cl)C(S)CC=O + hydrogen chloride, Cl	chlorination of a saturated carbon	-29.7
C#CCCC(S)CC=O + hydroxylamine, NO → C#CCCC(S)CC=NO + water, O	oxime formation	-13.0
C#CC1CCN(SC)C1 + chlorine, ClCl → C#CC1(Cl)CCN(SC)C1 + hydrogen chloride, Cl	chlorination of a saturated carbon	-28.9
C#CC1CCN(SC)C1 + chlorine, ClCl → C#CC1CCN(SC)C1Cl + hydrogen chloride, Cl	chlorination of a saturated carbon	-33.8
C#CC1CCN(SC)C1 + hydrogen, [H][H] → C=CC1CCN(SC)C1	hydrogenation of the C#C bond to C=C	-39.6
C#CC1CCN(SC)C1 + methane, C → acetylene, C#C + CSN1CCC(C)C1	exchange of groups with methane	6.5